Calculated positions (nm) and forces (kJ/mol/nm, ±9), distorted molecules. Atoms in the order of the SMILES, hydrogens last

# O/N=C(\Cc1cccs1)c1ccco1

Energy above the relaxed shape: 951.8 kJ/mol

atom x y z Fx Fy Fz
O1 0.0192 0.1207 0.2767 2143 1966 3608
N2 -0.0270 0.0086 0.2214 1975 -3613 9827
C3 -0.0740 0.0019 0.1143 -289 249 -7976
C4 -0.0579 0.1205 0.0242 -2465 4201 4699
C5 0.0607 0.1649 -0.0473 727 -1324 3974
C6 0.0842 0.1119 -0.1624 1337 934 -8192
C7 0.2282 0.1437 -0.2229 -6788 1721 19635
C8 0.2978 0.1948 -0.1116 -10421 -3025 -1665
S9 0.2101 0.2069 0.0394 -395 112 -1512
C10 -0.1232 -0.1311 0.0478 8201 7661 14036
C11 -0.0991 -0.2432 0.1074 -2618 -3430 -4784
C12 -0.1657 -0.3119 -0.0146 1956 -6755 6301
C13 -0.2133 -0.2268 -0.0941 -403 1634 -3294
O14 -0.1636 -0.1022 -0.0581 -6067 -5 -9623
H15 0.0559 0.1085 0.3879 -1864 -408 -4957
H16 -0.0839 0.2108 0.1101 597 -1885 -2198
H17 -0.1491 0.1182 -0.0242 -1311 566 -2205
H18 -0.0083 0.1011 -0.2359 2006 -507 1550
H19 0.2499 0.1361 -0.3047 4375 -1592 -15160
H20 0.3865 0.2107 -0.1111 10319 2247 144
H21 -0.0422 -0.2866 0.1826 474 -31 1146
H22 -0.1780 -0.4221 -0.0030 -230 1036 -979
H23 -0.2616 -0.2444 -0.1813 -1260 246 -2374

# CN(/C=C/CN)C[N+](=O)[O-]

Energy above the relaxed shape: 212.0 kJ/mol

atom x y z Fx Fy Fz
C1 0.0957 -0.1956 -0.0319 1052 -168 1205
N2 -0.0269 -0.1188 -0.0325 3552 -1180 1928
C3 -0.0314 -0.0011 0.0422 -332 260 -275
C4 0.0642 0.0438 0.1239 21 -149 -74
C5 0.0495 0.1687 0.2057 -84 9 23
N6 -0.0657 0.2480 0.1636 25 3 -2
C7 -0.0782 -0.1384 -0.1513 -9045 5523 -1064
N8 -0.0523 -0.0476 -0.2686 1838 -1299 -514
O9 -0.1224 -0.0498 -0.3684 -202 83 603
O10 0.0550 0.0086 -0.2574 386 1130 -266
H11 0.1797 -0.1385 -0.0724 15 -11 3
H12 0.1189 -0.2253 0.0703 151 -72 7
H13 0.0818 -0.2853 -0.0918 18 12 73
H14 -0.1242 0.0540 0.0332 -45 -53 -90
H15 0.1580 -0.0093 0.1337 15 0 -11
H16 0.1439 0.2240 0.2011 21 -12 -11
H17 0.0346 0.1423 0.3107 12 -13 -11
H18 -0.0479 0.2880 0.0723 -9 -3 -3
H19 -0.0794 0.3255 0.2270 -2 -13 4
H20 -0.2051 -0.0802 -0.1303 2584 -1457 -731
H21 -0.1188 -0.2263 -0.1842 28 -2592 -792

# C=C(C)C[C@@H](C)OC(=O)CP(C)C

Energy above the relaxed shape: 54.8 kJ/mol

atom x y z Fx Fy Fz
C1 0.1686 0.1168 -0.1342 -10 -17 -23
C2 0.0680 0.1976 -0.1002 27 15 34
C3 0.0889 0.3209 -0.0175 -9 14 26
C4 -0.0730 0.1677 -0.1428 53 -101 10
C5 -0.1646 0.1243 -0.0289 -18 364 136
C6 -0.3058 0.0982 -0.0763 16 -126 29
O7 -0.1155 -0.0007 0.0245 -847 -1085 -1682
C8 -0.0469 -0.0060 0.1329 1259 7223 4086
O9 -0.0238 0.1048 0.2019 -761 -4357 -2486
C10 0.0039 -0.1324 0.1775 121 -1660 -22
P11 0.1518 -0.1861 0.0781 140 -120 -39
C12 0.0666 -0.2516 -0.0707 -15 -4 -9
C13 0.1806 -0.3452 0.1652 -4 -40 -11
H14 0.2699 0.1366 -0.1023 -5 3 1
H15 0.1519 0.0286 -0.1946 0 4 1
H16 0.0341 0.3143 0.0765 10 -35 -2
H17 0.1943 0.3349 0.0057 -17 -7 -7
H18 0.0532 0.4092 -0.0709 0 13 -16
H19 -0.1176 0.2568 -0.1879 -24 -7 27
H20 -0.0734 0.0889 -0.2184 4 6 -16
H21 -0.1635 0.1976 0.0515 48 -79 26
H22 -0.3483 0.1892 -0.1184 28 11 18
H23 -0.3063 0.0210 -0.1532 -13 5 -1
H24 -0.3687 0.0655 0.0063 10 13 -19
H25 -0.0761 -0.2055 0.1655 90 -298 46
H26 0.0346 -0.1281 0.2818 -87 231 -117
H27 -0.0123 -0.3221 -0.0442 -3 -7 -3
H28 0.0229 -0.1694 -0.1271 6 -7 -9
H29 0.1396 -0.3021 -0.1339 0 14 3
H30 0.0893 -0.4045 0.1739 13 8 -1
H31 0.2547 -0.4028 0.1096 -15 19 14
H32 0.2207 -0.3264 0.2647 1 8 9

# C=CO[C@@H](Cl)/C=C\C=O

Energy above the relaxed shape: 117.2 kJ/mol

atom x y z Fx Fy Fz
C1 0.2647 -0.0823 -0.0281 4124 1155 -2086
C2 0.2345 0.0440 -0.0410 750 3456 286
O3 0.1228 0.1061 0.0037 -2262 -649 228
C4 0.0120 0.0168 0.0460 2115 4107 989
Cl5 0.0401 -0.0340 0.2073 344 -635 1643
C6 -0.1100 0.0956 0.0447 849 3699 706
C7 -0.2275 0.0599 0.0044 -3799 -2739 -1628
C8 -0.2614 -0.0879 -0.0474 921 2475 659
O9 -0.1780 -0.1754 -0.0435 -1018 -30 -236
H10 0.2069 -0.1539 0.0118 -1722 -2292 1181
H11 0.3696 -0.1007 -0.0639 -1305 -407 445
H12 0.3048 0.1319 -0.0721 -1041 -2151 255
H13 0.0110 -0.0636 -0.0116 -122 -3212 -2476
H14 -0.1037 0.2053 0.0780 416 -1739 -339
H15 -0.3171 0.1271 0.0021 1076 -484 178
H16 -0.3657 -0.0932 -0.0891 673 -554 193